Binding of pairs of molecules (computed, gas phase, best geometry found, against the relaxed molecules far apart, from a machine-learned potential, ±0.4 kJ/mol)

pair: binding energy (kJ/mol) | closest contact
NCCCCl with phenol, Oc1ccccc1: 30.2 | Cl···H 2.49 Å
C/C=C/CF with dimethyl sulfide, CSC: 16.6 | H···H 2.53 Å
acetate, CC(=O)[O-] with ethanol, CCO: 84.7 | O···H 1.69 Å
C[SiH2]CC(C)=O with chlorobenzene, Clc1ccccc1: 21.1 | H···H 2.59 Å
CC#CB(O)O with chlorobenzene, Clc1ccccc1: 16.0 | O···H 2.40 Å
[SiH3]C[C@@H]1CO1 with hydrogen fluoride, F: 41.3 | O···H 1.66 Å
O=C(Br)CS with fluoromethane, CF: 18.2 | H···F 2.66 Å
CCCCC#N with methane, C: 7.3 | H···H 2.67 Å
NCC(O)O with benzonitrile, N#Cc1ccccc1: 31.7 | H···N 2.04 Å
C#CCCCC with acetic acid, CC(=O)O: 28.2 | C···H 2.27 Å
[SiH4] with hydrazine, NN: 12.2 | H···H 2.23 Å
butane, CCCC with bromine, BrBr: 9.4 | H···Br 3.20 Å